Proton affinities of N#CC1CCCC(c2ccccc2)C1, computed (isolated molecules, 298.15 K, machine-learned potential, ±2 kJ/mol)

| ion formed | atom | proton affinity (kJ/mol) |
| --- | --- | --- |
| [NH+]#CC1CCCC(c2ccccc2)C1 | N | 817 |